Bonds broken and formed, computed (gas phase, 298.15 K, bond dissociation enthalpies in kJ/mol, from a machine-learned potential, ±2 kJ/mol)

CC(=O)Nc1ncns1 + O → O=C(O)Nc1ncns1 + C; broken C-C in CC(=O)Nc1ncns1 385.7, O-H in O 496.4; formed C-O in O=C(O)Nc1ncns1 467.2, C-H in C 438.0; ΔH 882.1 - 905.2 = -23.1 kJ/mol

CN(C)CCCC(=O)O + BrBr → O=C(O)Br + CN(C)CCCBr; broken C-C in CN(C)CCCC(=O)O 394.9, Br-Br in BrBr 192.5; formed C-Br in O=C(O)Br 287.7, C-Br in CN(C)CCCBr 301.2; ΔH 587.4 - 588.9 = -1.5 kJ/mol